Calculated positions (Å) and forces (eV/Å, ±0.009), one bond to hydrogen stretched or pressed. Atoms in the order of the SMILES, hydrogens last

molecule,bond,relaxed length (Å),length (Å),"force on H, away from its neighbour (eV/Å)",energy above the relaxed shape (eV)
O=C(O)C/C=C/C=C/C=C/CCl,C11–H23,1.086,1.000,3.708,0.146
COC/C=C/CCl,C4–H13,1.085,0.954,6.595,0.379
CN(C)COC(=O)COC(F)(F)F,C1–H14,1.087,1.197,-2.699,0.164

## O=C(O)C/C=C/C=C/C=C/CCl

atom,x (Å),y (Å),z (Å),Fx (eV/Å),Fy (eV/Å),Fz (eV/Å)
O1,3.156,-3.075,-1.692,-0.013,0.000,-0.008
C2,2.099,-3.502,-2.071,0.016,0.001,0.012
O3,1.924,-4.785,-2.452,0.018,-0.015,-0.003
C4,0.823,-2.714,-2.215,-0.033,-0.005,0.025
C5,0.903,-1.369,-1.574,-0.040,0.019,0.037
C6,-0.015,-0.901,-0.717,0.017,-0.026,-0.032
C7,0.057,0.409,-0.107,-0.002,-0.032,-0.007
C8,-0.855,0.878,0.766,-0.006,0.011,0.010
C9,-0.774,2.188,1.373,-0.024,0.002,0.016
C10,-1.661,2.655,2.263,0.019,-0.016,-0.087
C11,-1.551,3.996,2.888,0.082,0.161,-3.542
Cl12,-2.964,5.022,2.452,-0.029,0.025,-0.023
H13,2.784,-5.214,-2.356,-0.015,0.004,-0.002
H14,0.642,-2.626,-3.290,-0.001,-0.001,-0.013
H15,-0.001,-3.303,-1.813,0.025,0.011,-0.010
H16,1.761,-0.758,-1.827,0.010,0.008,-0.006
H17,-0.866,-1.522,-0.452,0.014,0.007,-0.001
H18,0.903,1.033,-0.375,0.015,0.013,-0.004
H19,-1.701,0.256,1.039,0.004,-0.004,-0.001
H20,0.063,2.815,1.082,0.002,0.001,-0.004
H21,-2.510,2.047,2.556,0.000,-0.002,0.003
H22,-0.664,4.524,2.551,-0.001,-0.008,-0.062
H23,-1.555,3.948,3.887,-0.060,-0.152,3.705

## COC/C=C/CCl

atom,x (Å),y (Å),z (Å),Fx (eV/Å),Fy (eV/Å),Fz (eV/Å)
C1,1.885,-2.028,0.582,-0.037,-0.001,0.018
O2,1.112,-0.961,0.085,0.003,-0.029,0.023
C3,0.113,-0.583,0.997,0.057,-0.005,-0.123
C4,-0.721,0.517,0.431,4.496,-2.286,-3.811
C5,-0.578,1.020,-0.793,0.129,-0.066,-0.098
C6,-1.430,2.125,-1.303,-0.003,-0.010,0.034
Cl7,-2.431,1.571,-2.691,0.003,0.002,-0.005
H8,2.637,-2.258,-0.166,0.022,-0.006,-0.017
H9,2.379,-1.756,1.519,0.007,0.001,0.000
H10,1.267,-2.915,0.756,0.008,0.008,-0.001
H11,-0.529,-1.443,1.235,0.007,0.007,-0.001
H12,0.567,-0.256,1.943,0.005,0.005,0.012
H13,-1.398,0.859,1.010,-4.684,2.364,3.996
H14,0.180,0.623,-1.455,-0.002,0.017,-0.027
H15,-2.121,2.484,-0.546,-0.006,0.012,-0.006
H16,-0.842,2.955,-1.684,-0.006,-0.012,0.007

## CN(C)COC(=O)COC(F)(F)F

atom,x (Å),y (Å),z (Å),Fx (eV/Å),Fy (eV/Å),Fz (eV/Å)
C1,1.021,1.450,1.492,-1.350,0.002,1.984
N2,0.257,2.063,0.417,-0.040,-0.027,0.135
C3,1.013,2.131,-0.823,0.024,0.013,-0.018
C4,-1.045,1.558,0.267,-0.012,-0.008,0.005
O5,-1.081,0.165,-0.238,0.005,0.008,-0.028
C6,-1.261,-0.791,0.660,-0.010,-0.020,0.061
O7,-1.450,-0.642,1.842,-0.007,-0.005,-0.033
C8,-1.273,-2.184,0.057,0.012,0.004,0.007
O9,-0.795,-2.254,-1.282,0.000,-0.006,-0.020
C10,0.519,-2.483,-1.399,-0.009,-0.018,0.008
F11,0.858,-3.713,-0.994,-0.005,0.002,0.001
F12,0.853,-2.357,-2.667,0.006,-0.001,-0.022
F13,1.259,-1.634,-0.675,0.015,0.023,0.014
H14,0.363,1.428,2.492,1.489,0.039,-2.251
H15,1.330,0.424,1.257,-0.065,-0.005,0.078
H16,1.916,2.044,1.670,-0.041,0.004,0.069
H17,1.909,2.726,-0.659,0.002,-0.002,-0.002
H18,1.312,1.143,-1.189,-0.002,-0.013,-0.002
H19,0.411,2.618,-1.589,0.006,-0.005,0.017
H20,-1.576,1.569,1.213,0.005,0.007,0.008
H21,-1.576,2.106,-0.503,-0.008,0.005,-0.014
H22,-2.305,-2.520,0.025,-0.018,-0.001,-0.002
H23,-0.717,-2.847,0.715,0.005,0.003,0.003